Computed enthalpies of homolysis of COP(=O)(OC)Oc1ccc(SC)cc1 (isolated molecules, 298.15 K, machine-learned potential, ±0.6 kcal/mol)

bond	radicals formed	enthalpy of homolysis (kcal/mol)
C-O	[CH3] + COP([O])(=O)Oc1ccc(SC)cc1	91.6
O-P	C[O] + CO[P](=O)Oc1ccc(SC)cc1	113.0
O-P	CO[P](=O)OC + CSc1ccc([O])cc1	87.2
C-O	COP([O])(=O)OC + CSc1cc[c]cc1	105.6
C-S	COP(=O)(OC)Oc1cc[c]cc1 + C[S]	86.5
C-S	COP(=O)(OC)Oc1ccc([S])cc1 + [CH3]	66.4
C-H	[CH2]OP(=O)(OC)Oc1ccc(SC)cc1 + [H]	99.9
C-H	COP(=O)(OC)Oc1[c]cc(SC)cc1 + [H]	114.8
C-H	COP(=O)(OC)Oc1c[c]c(SC)cc1 + [H]	112.3
C-H	[CH2]Sc1ccc(OP(=O)(OC)OC)cc1 + [H]	93.7